A relaxed molecule, calculated positions (Å). Atoms in the order of the SMILES, hydrogens last

atom	x (Å)	y (Å)	z (Å)
C1	2.450	0.105	1.831
O2	1.331	0.380	1.014
C3	0.491	-0.754	0.875
C4	-0.674	-0.402	-0.032
C5	-1.540	0.697	0.590
O6	-0.919	1.967	0.578
C7	-0.171	-0.033	-1.430
C8	-1.160	-0.325	-2.522
F9	-2.312	0.342	-2.373
F10	-1.474	-1.630	-2.575
F11	-0.666	0.005	-3.721
H12	2.138	-0.190	2.836
H13	3.056	-0.696	1.399
H14	3.042	1.013	1.888
H15	1.067	-1.588	0.457
H16	0.120	-1.060	1.861
H17	-1.288	-1.305	-0.099
H18	-2.469	0.807	0.036
H19	-1.794	0.397	1.613
H20	-0.032	1.844	0.931
H21	0.726	-0.601	-1.677
H22	0.076	1.025	-1.479

Bonds of each atom but hydrogen, with their lengths:
C1: O2 1.413, H12 1.093, H13 1.093, H14 1.085
O2: C1 1.413, C3 1.418
C3: O2 1.418, C4 1.518, H15 1.096, H16 1.097
C4: C3 1.518, C5 1.531, C7 1.531, H17 1.094
C5: C4 1.531, O6 1.414, H18 1.087, H19 1.096
O6: C5 1.414, H20 0.963
C7: C4 1.531, C8 1.502, H21 1.090, H22 1.088
C8: C7 1.502, F9 1.339, F10 1.343, F11 1.338
F9: C8 1.339
F10: C8 1.343
F11: C8 1.338

SMILES: COC[C@@H](CO)CC(F)(F)F